Conformers (computed, gas phase, atoms numbered as in the SMILES, hydrogens last, from a machine-learned potential, ±0.1 kcal/mol)

O=C(CF)/N=C/B(O)O

conformer,shape,energy above the lowest (kcal/mol)
1,O1-C2-C3-F4 -161°; O1-C2-N5-C6 65°; N5-C6-B7-O8 -2°; C6-B7-O8-H13 0°; C6-B7-O9-H14 180°,0.00
2,O1-C2-C3-F4 6°; O1-C2-N5-C6 -42°; N5-C6-B7-O8 179°; C6-B7-O8-H13 180°; C6-B7-O9-H14 0°,0.23
3,O1-C2-C3-F4 160°; O1-C2-N5-C6 -60°; N5-C6-B7-O8 4°; C6-B7-O8-H13 0°; C6-B7-O9-H14 0°,2.89

O=C(CF)/N=C/c1cccs1

conformer,shape,energy above the lowest (kcal/mol)
1,O1-C2-C3-F4 0°; O1-C2-N5-C6 1°; N5-C6-C7-C8 -180°,0.00
2,O1-C2-C3-F4 155°; O1-C2-N5-C6 -46°; N5-C6-C7-C8 -180°,0.79
3,O1-C2-C3-F4 0°; O1-C2-N5-C6 0°; N5-C6-C7-C8 1°,1.57
4,O1-C2-C3-F4 158°; O1-C2-N5-C6 -47°; N5-C6-C7-C8 1°,2.16

O=C(CO)/N=C/Br

conformer,shape,energy above the lowest (kcal/mol)
1,O1-C2-C3-O4 6°; C2-C3-O4-H10 -8°; O1-C2-N5-C6 -45°; hydrogen bond O4-H···O1 2.10 Å,0.00
2,O1-C2-C3-O4 157°; C2-C3-O4-H10 52°; O1-C2-N5-C6 -46°,2.05
3,O1-C2-C3-O4 -7°; C2-C3-O4-H10 177°; O1-C2-N5-C6 39°,4.46

O=C(CO)/N=C\Br

conformer,shape,energy above the lowest (kcal/mol)
1,O1-C2-C3-O4 -1°; C2-C3-O4-H10 0°; O1-C2-N5-C6 89°; hydrogen bond O4-H···O1 2.08 Å,0.00
2,O1-C2-C3-O4 157°; C2-C3-O4-H10 -69°; O1-C2-N5-C6 -95°,2.73
3,O1-C2-C3-O4 168°; C2-C3-O4-H10 67°; O1-C2-N5-C6 -85°,2.92
4,O1-C2-C3-O4 -167°; C2-C3-O4-H10 178°; O1-C2-N5-C6 93°,3.96

O=C(CO)/N=C/C(F)F

conformer,shape,energy above the lowest (kcal/mol)
1,O1-C2-C3-O4 -6°; C2-C3-O4-H12 8°; O1-C2-N5-C6 53°; N5-C6-C7-F8 126°; hydrogen bond O4-H···O1 2.10 Å,0.00
2,O1-C2-C3-O4 -7°; C2-C3-O4-H12 9°; O1-C2-N5-C6 52°; N5-C6-C7-F8 -27°; hydrogen bond O4-H···O1 2.10 Å,1.79
3,O1-C2-C3-O4 159°; C2-C3-O4-H12 57°; O1-C2-N5-C6 -50°; N5-C6-C7-F8 -126°,2.47
4,O1-C2-C3-O4 -161°; C2-C3-O4-H12 -56°; O1-C2-N5-C6 50°; N5-C6-C7-F8 18°,4.16

O=C(CO)/N=C\C(F)F

conformer,shape,energy above the lowest (kcal/mol)
1,O1-C2-C3-O4 -3°; C2-C3-O4-H12 3°; O1-C2-N5-C6 70°; N5-C6-C7-F8 162°; hydrogen bond O4-H···O1 2.07 Å,0.00
2,O1-C2-C3-O4 5°; C2-C3-O4-H12 -8°; O1-C2-N5-C6 -72°; N5-C6-C7-F8 -112°; hydrogen bond O4-H···O1 2.07 Å,0.37
3,O1-C2-C3-O4 156°; C2-C3-O4-H12 -68°; O1-C2-N5-C6 -78°; N5-C6-C7-F8 -41°,2.34
4,O1-C2-C3-O4 170°; C2-C3-O4-H12 61°; O1-C2-N5-C6 -70°; N5-C6-C7-F8 -42°,2.50